Computed reaction energies (gas phase, 298.15 K, ±3 kJ/mol)

| reaction | heat of reaction (kJ/mol) |
| --- | --- |
| CC(=O)Nc1cccnc1C(C)=O + CO = COC(C)(O)c1ncccc1NC(C)=O | -34.1 |
| CC(=O)Nc1cccnc1C(C)=O + ClCl = CC(=O)Nc1cccnc1C(=O)CCl + Cl | -101.9 |
| CC(=O)Nc1cccnc1C(C)=O + O[N+](=O)[O-] = CC(=O)Nc1cc([N+](=O)[O-])cnc1C(C)=O + O | -111.3 |
| CC(=O)Nc1cccnc1C(C)=O + CN = CN=C(C)c1ncccc1NC(C)=O + O | -6.2 |
| CC(=O)Nc1cccnc1C(C)=O + ClCl = CC(=O)Nc1ccc(Cl)nc1C(C)=O + Cl | -126.9 |
| CC(=O)Nc1cccnc1C(C)=O + ClCl = CC(=O)Nc1cc(Cl)cnc1C(C)=O + Cl | -119.3 |
| CC(=O)Nc1cccnc1C(C)=O + [H][H] = CC(=O)Nc1cccnc1C(C)O | -44.1 |
| CC(=O)Nc1cccnc1C(C)=O + C#N = CC(=O)Nc1cccnc1C(C)(O)C#N | -26.8 |
| COCCN(C=O)CCCl + C = CCCl + COCCN(C)C=O | 13.9 |
| COCCN(C=O)CCCl + O = COCCN(C=O)CCO + Cl | 10.9 |
| COCCN(C=O)CCCl + OO = COCCN(CCCl)C(=O)O + O | -346.2 |
| COCCN(C=O)CCCl + ClCl = COCCN(C=O)C(Cl)CCl + Cl | -122.4 |
| COCCN(C=O)CCCl + O = COCCNCCCl + O=CO | 34.8 |
| COCCN(C=O)CCCl = C=CN(C=O)CCOC + Cl | 47.1 |
| COCCN(C=O)CCCl + ClCl = COC(Cl)CN(C=O)CCCl + Cl | -143.4 |
| COCCN(C=O)CCCl + C = CCOC + CN(C=O)CCCl | 16.6 |
| COC(=O)c1ccnc(C(F)(F)F)n1 + ClCl = COC(=O)c1cc(Cl)nc(C(F)(F)F)n1 + Cl | -122.7 |
| COC(=O)c1ccnc(C(F)(F)F)n1 + ClCl = COC(=O)c1nc(C(F)(F)F)ncc1Cl + Cl | -96.0 |
| COC(=O)c1ccnc(C(F)(F)F)n1 + O[N+](=O)[O-] = COC(=O)c1cc([N+](=O)[O-])nc(C(F)(F)F)n1 + O | -98.5 |
| COC(=O)c1ccnc(C(F)(F)F)n1 + C = COC(=O)c1ccnc(C)n1 + FC(F)F | -8.0 |
| COC(=O)c1ccnc(C(F)(F)F)n1 + O[N+](=O)[O-] = COC(=O)c1nc(C(F)(F)F)ncc1[N+](=O)[O-] + O | -79.2 |
| COC(=O)c1ccnc(C(F)(F)F)n1 + O = CO + O=C(O)c1ccnc(C(F)(F)F)n1 | 13.4 |
| COC(=O)c1ccnc(C(F)(F)F)n1 + ClCl = O=C(OCCl)c1ccnc(C(F)(F)F)n1 + Cl | -113.5 |
| CC(=O)c1ccnc(N(C)C)n1 + NO = CC(=NO)c1ccnc(N(C)C)n1 + O | -49.7 |
| CC(=O)c1ccnc(N(C)C)n1 + CO = COC(C)(O)c1ccnc(N(C)C)n1 | -42.3 |
| CC(=O)c1ccnc(N(C)C)n1 + [H][H] = CC(O)c1ccnc(N(C)C)n1 | -66.0 |
| CC(=O)c1ccnc(N(C)C)n1 + ClCl = CC(=O)c1nc(N(C)C)ncc1Cl + Cl | -95.3 |
| CC(=O)c1ccnc(N(C)C)n1 + C#N = CN(C)c1nccc(C(C)(O)C#N)n1 | -46.7 |
| CC(=O)c1ccnc(N(C)C)n1 + O = CN(C)c1nccc(C(C)(O)O)n1 | -23.3 |
| CC(=O)c1ccnc(N(C)C)n1 + ClCl = CC(=O)c1ccnc(N(C)CCl)n1 + Cl | -134.4 |
| COCc1ccc(N)s1 + O[N+](=O)[O-] = COCc1sc(N)cc1[N+](=O)[O-] + O | -126.2 |
| COCc1ccc(N)s1 + ClCl = COC(Cl)c1ccc(N)s1 + Cl | -136.3 |
| COCc1ccc(N)s1 + ClCl = Nc1ccc(COCCl)s1 + Cl | -139.4 |
| COCc1ccc(N)s1 + C = COC + Cc1ccc(N)s1 | 21.4 |
| COCc1ccc(N)s1 + ClCl = COCc1cc(Cl)c(N)s1 + Cl | -122.9 |
| COCc1ccc(N)s1 + ClCl = COCc1sc(N)cc1Cl + Cl | -120.2 |
| COCc1ccc(N)s1 + O[N+](=O)[O-] = COCc1cc([N+](=O)[O-])c(N)s1 + O | -147.9 |
| OCCC1=CC1C(F)(F)F + Br = OCCC1C(Br)C1C(F)(F)F | -133.4 |
| OCCC1=CC1C(F)(F)F = O=CCC1=CC1C(F)(F)F + [H][H] | 83.7 |
| OCCC1=CC1C(F)(F)F + ClCl = OC(Cl)CC1=CC1C(F)(F)F + Cl | -134.2 |
| OCCC1=CC1C(F)(F)F + Cl = OCCC1(Cl)CC1C(F)(F)F | -130.9 |
| OCCC1=CC1C(F)(F)F + C = CCC1=CC1C(F)(F)F + CO | 27.9 |
| OCCC1=CC1C(F)(F)F + [H][H] = OCCC1CC1C(F)(F)F | -208.5 |
| OCCC1=CC1C(F)(F)F + Br = OCCC1(Br)CC1C(F)(F)F | -139.1 |
| OCCC1=CC1C(F)(F)F + O = OCCC1C(O)C1C(F)(F)F | -124.0 |
| C=CCC[SiH2]c1ccc(N)cc1 + C = C=CC + CC[SiH2]c1ccc(N)cc1 | 12.3 |
| C=CCC[SiH2]c1ccc(N)cc1 + Cl = Nc1ccc([SiH2]CCCCCl)cc1 | -63.1 |
| C=CCC[SiH2]c1ccc(N)cc1 + ClCl = C=CCC[SiH2]c1ccc(N)c(Cl)c1 + Cl | -129.3 |
| C=CCC[SiH2]c1ccc(N)cc1 + [H][H] = CCCC[SiH2]c1ccc(N)cc1 | -125.8 |
| C=CCC[SiH2]c1ccc(N)cc1 + ClCl = C=CC(Cl)C[SiH2]c1ccc(N)cc1 + Cl | -131.6 |
| C=CCC[SiH2]c1ccc(N)cc1 + C = C=CCC + C[SiH2]c1ccc(N)cc1 | 3.2 |
| C=CCC[SiH2]c1ccc(N)cc1 + O[N+](=O)[O-] = C=CCC[SiH2]c1ccc(N)c([N+](=O)[O-])c1 + O | -136.0 |
| C=CCC[SiH2]c1ccc(N)cc1 + O[N+](=O)[O-] = C=CCC[SiH2]c1ccc(N)cc1[N+](=O)[O-] + O | -137.1 |
| N#CCc1ccco1 + O[N+](=O)[O-] = N#CCc1occc1[N+](=O)[O-] + O | -114.2 |
| N#CCc1ccco1 + ClCl = N#CCc1occc1Cl + Cl | -113.1 |
| N#CCc1ccco1 + O[N+](=O)[O-] = N#CCc1cc([N+](=O)[O-])co1 + O | -111.9 |
| N#CCc1ccco1 + ClCl = N#CCc1ccc(Cl)o1 + Cl | -108.6 |
| N#CCc1ccco1 + O = NC(=O)Cc1ccco1 | -87.9 |
| N#CCc1ccco1 + ClCl = N#CC(Cl)c1ccco1 + Cl | -98.7 |
| N#CCc1ccco1 + C = C#N + CCc1ccco1 | 23.7 |
| N#CCc1ccco1 + C = CC#N + Cc1ccco1 | -11.5 |
| C#Cc1cccnc1S(C)=O + ClCl = C#Cc1ccc(Cl)nc1S(C)=O + Cl | -125.7 |
| C#Cc1cccnc1S(C)=O + ClCl = C#Cc1c(Cl)ccnc1S(C)=O + Cl | -116.5 |
| C#Cc1cccnc1S(C)=O + O[N+](=O)[O-] = C#Cc1c([N+](=O)[O-])ccnc1S(C)=O + O | -92.9 |
| C#Cc1cccnc1S(C)=O + C = C#C + Cc1cccnc1S(C)=O | 19.0 |
| C#Cc1cccnc1S(C)=O + [H][H] = C=Cc1cccnc1S(C)=O | -181.8 |
| C#Cc1cccnc1S(C)=O + O[N+](=O)[O-] = C#Cc1cc([N+](=O)[O-])cnc1S(C)=O + O | -109.5 |
| C#Cc1cccnc1S(C)=O + ClCl = C#Cc1cccnc1S(=O)CCl + Cl | -108.1 |
| C#CCCCCC(F)(F)F + ClCl = C#CC(Cl)CCCC(F)(F)F + Cl | -111.1 |
| C#CCCCCC(F)(F)F + ClCl = C#CCCC(Cl)CC(F)(F)F + Cl | -120.7 |
| C#CCCCCC(F)(F)F + [H][H] = C=CCCCCC(F)(F)F | -166.7 |
| C#CCCCCC(F)(F)F + C = C#CC + CCCCC(F)(F)F | 8.4 |
| C#CCCCCC(F)(F)F + C = C#CCCCCC + FC(F)F | 43.1 |